Calculated acidities of C#CCc1ccc(CC#N)[nH]1 (gas phase, 298.15 K, ±2 kJ/mol):

ion formed: atom, deprotonation enthalpy (kJ/mol)
- C#CCc1ccc(CC#N)[n-]1: N, 1439.9
- C#CCc1ccc([CH-]C#N)[nH]1: C, 1484.0
- [C-]#CCc1ccc(CC#N)[nH]1: C, 1523.6